# Computed deprotonation enthalpies (gas phase, 298.15 K, ±1.9 kJ/mol)

## C#Cn1ncnc1C

ion formed      atom  deprotonation enthalpy (kJ/mol)
[C-]#Cn1ncnc1C  C     1507.1

## CS(=O)CS(N)(=O)=O

ion formed              atom  deprotonation enthalpy (kJ/mol)
CS(=O)CS([NH-])(=O)=O   N     1406.0
CS(=O)[CH-]S(N)(=O)=O   C     1434.4
[CH2-]S(=O)CS(N)(=O)=O  C     1488.1